**Conformers, computed (gas phase, atoms numbered as in the SMILES, hydrogens last, ±0.1 kcal/mol)**

C[S@@](=O)[C@@H](Br)CC#N

conformer: shape, energy above the lowest (kcal/mol)
1: C1-S2-C4-Br5 73°; S2-C4-C6-C7 173°, 0.00
2: C1-S2-C4-Br5 71°; S2-C4-C6-C7 -64°, 0.60
3: C1-S2-C4-Br5 159°; S2-C4-C6-C7 84°, 2.02
4: C1-S2-C4-Br5 158°; S2-C4-C6-C7 176°, 2.84
5: C1-S2-C4-Br5 77°; S2-C4-C6-C7 83°, 3.06

C[S@@](=O)[C@H](Br)CC#N

1: C1-S2-C4-Br5 67°; S2-C4-C6-C7 -162°, 0.00
2: C1-S2-C4-Br5 67°; S2-C4-C6-C7 82°, 0.11
3: C1-S2-C4-Br5 -57°; S2-C4-C6-C7 -67°, 0.65
4: C1-S2-C4-Br5 -54°; S2-C4-C6-C7 -172°, 0.86
5: C1-S2-C4-Br5 -168°; S2-C4-C6-C7 -82°, 3.49

C[S@@](=O)[C@@H](Br)CC=O

1: C1-S2-C4-Br5 74°; S2-C4-C6-C7 163°; C4-C6-C7-O8 -9°, 0.00
2: C1-S2-C4-Br5 81°; S2-C4-C6-C7 78°; C4-C6-C7-O8 51°, 1.02
3: C1-S2-C4-Br5 71°; S2-C4-C6-C7 172°; C4-C6-C7-O8 136°, 1.37
4: C1-S2-C4-Br5 118°; S2-C4-C6-C7 71°; C4-C6-C7-O8 29°, 1.40
5: C1-S2-C4-Br5 71°; S2-C4-C6-C7 69°; C4-C6-C7-O8 -152°, 2.21

C[S@@](=O)[C@H](Br)CC=O

1: C1-S2-C4-Br5 67°; S2-C4-C6-C7 -155°; C4-C6-C7-O8 8°, 0.00
2: C1-S2-C4-Br5 -61°; S2-C4-C6-C7 -76°; C4-C6-C7-O8 -8°, 0.89
3: C1-S2-C4-Br5 -55°; S2-C4-C6-C7 -161°; C4-C6-C7-O8 14°, 1.10
4: C1-S2-C4-Br5 75°; S2-C4-C6-C7 -53°; C4-C6-C7-O8 136°, 1.46
5: C1-S2-C4-Br5 70°; S2-C4-C6-C7 -165°; C4-C6-C7-O8 112°, 2.38

C[S@@](=O)[C@@H](Br)CCC#N

1: C1-S2-C4-Br5 74°; S2-C4-C6-C7 176°; C4-C6-C7-C8 -56°, 0.00
2: C1-S2-C4-Br5 75°; S2-C4-C6-C7 80°; C4-C6-C7-C8 60°, 0.32
3: C1-S2-C4-Br5 74°; S2-C4-C6-C7 -58°; C4-C6-C7-C8 -175°, 0.88
4: C1-S2-C4-Br5 70°; S2-C4-C6-C7 173°; C4-C6-C7-C8 -179°, 1.09
5: C1-S2-C4-Br5 158°; S2-C4-C6-C7 176°; C4-C6-C7-C8 -59°, 2.08

C[S@@](=O)[C@H](Br)CCC#N

1: C1-S2-C4-Br5 -56°; S2-C4-C6-C7 -173°; C4-C6-C7-C8 57°, 0.00
2: C1-S2-C4-Br5 69°; S2-C4-C6-C7 -167°; C4-C6-C7-C8 57°, 0.28
3: C1-S2-C4-Br5 -55°; S2-C4-C6-C7 -60°; C4-C6-C7-C8 -55°, 0.52
4: C1-S2-C4-Br5 -58°; S2-C4-C6-C7 67°; C4-C6-C7-C8 -180°, 1.15
5: C1-S2-C4-Br5 69°; S2-C4-C6-C7 -70°; C4-C6-C7-C8 -61°, 1.27